Computed enthalpies of isomers of C11H12F3N5O2 (gas phase, 298.15 K, from a machine-learned potential, ±0.013 eV)

isomer	ΔH relative to the lowest isomer listed (eV)
O/C=C/[C@H](CCn1cc(C(F)(F)F)nn1)Nc1ccon1	0.188
O/C=C\[C@H](CCn1cc(C(F)(F)F)nn1)Nc1ccon1	0.000